A relaxed molecule: calculated positions (Å); atoms in the order of the SMILES, hydrogens last

# CS(=O)(=O)CN(C=O)CCCO

atom  x (Å)   y (Å)   z (Å)
C1    2.330   1.717   -1.343
S2    1.937   0.639   -0.007
O3    2.956   0.773   0.994
O4    1.649   -0.662  -0.554
C5    0.423   1.304   0.754
N6    -0.808  0.741   0.302
C7    -1.298  1.155   -0.894
O8    -0.728  1.962   -1.604
C9    -1.512  -0.234  1.129
C10   -0.880  -1.620  1.172
C11   -1.179  -2.461  -0.061
O12   -0.885  -1.803  -1.277
H13   3.245   1.310   -1.770
H14   2.505   2.713   -0.948
H15   1.510   1.713   -2.053
H16   0.569   1.094   1.813
H17   0.452   2.381   0.581
H18   -2.255  0.694   -1.155
H19   -2.530  -0.301  0.742
H20   -1.577  0.178   2.138
H21   -1.271  -2.147  2.046
H22   0.198   -1.531  1.313
H23   -0.643  -3.412  0.010
H24   -2.246  -2.687  -0.097
H25   0.035   -1.516  -1.237

Angles: C1–S2–O3 108°, C1–S2–O4 108°, C1–S2–C5 106°, O3–S2–O4 119°, O3–S2–C5 105°, O4–S2–C5 109°, S2–C5–N6 116°, C5–N6–C7 118°, C5–N6–C9 120°, C7–N6–C9 122°, N6–C7–O8 123°, N6–C9–C10 115°, C9–C10–C11 113°, C10–C11–O12 114°